**Proton affinities (computed, isolated molecules, 298.15 K, ±0.02 eV)**

O=C1CCC(O)N1

ion formed: atom | proton affinity (eV)
OC1CCC(=[OH+])N1: O | 9.145

O=C1CCC(OC(F)(F)F)N1

[OH+]=C1CCC(OC(F)(F)F)N1: O | 8.797

O=C1CCC([N+](=O)[O-])N1

O=[N+]([O-])C1CCC(=[OH+])N1: O | 8.636

O=C1CCC([SiH3])N1

[OH+]=C1CCC([SiH3])N1: O | 9.269

O=C1CCC(c2ccc(Cl)cc2)N1

[OH+]=C1CCC(c2ccc(Cl)cc2)N1: O | 9.255

O=C1CCC(c2ccc(F)cc2)N1

[OH+]=C1CCC(c2ccc(F)cc2)N1: O | 9.267

O=C1CCC(c2ccc([N+](=O)[O-])cc2)N1

O=[N+]([O-])c1ccc(C2CCC(=[OH+])N2)cc1: O | 9.068

O=C1CCC(c2ccccc2)N1

[OH+]=C1CCC(c2ccccc2)N1: O | 9.352

O=C1CCC(c2ccncc2)N1

O=C1CCC(c2cc[nH+]cc2)N1: N | 9.656
[OH+]=C1CCC(c2ccncc2)N1: O | 9.150

O=C1CCCN1

[OH+]=C1CCCN1: O | 9.241

C#CC1CCN(Br)C(=O)C1

C#CC1CCN(Br)C(=[OH+])C1: O | 9.193

C#CC1CCN(C#C)C(=O)C1

C#CC1CCN(C#C)C(=[OH+])C1: O | 9.218